## Bond dissociation enthalpy by substituent, calculated (gas phase, 298.15 K, ±2 kJ/mol)

substituent,molecule,product,bond dissociation enthalpy (kJ/mol)
ethynyl,C#CCNC(=O)NCCC,C#CC[N]C(=O)NCCC + [H],425.2
methylthio,CCCNC(=O)NCSC,CCCNC(=O)[N]CSC + [H],422.0
amino,CCCNC(=O)NCN,CCCNC(=O)[N]CN + [H],427.3
acetoxy,CCCNC(=O)NCOC(C)=O,CCCNC(=O)[N]COC(C)=O + [H],440.9
isopropyl,CCCNC(=O)NCC(C)C,CCCNC(=O)[N]CC(C)C + [H],425.0
methylsulfonyl,CCCNC(=O)NCS(C)(=O)=O,CCCNC(=O)[N]CS(C)(=O)=O + [H],438.3
methoxy,CCCNC(=O)NCOC,CCCNC(=O)[N]COC + [H],436.6
hydroxymethyl,CCCNC(=O)NCCO,CCCNC(=O)[N]CCO + [H],423.0
methyl,CCCNC(=O)NCC,CCCNC(=O)[N]CC + [H],425.2
trifluoromethyl,CCCNC(=O)NCC(F)(F)F,CCCNC(=O)[N]CC(F)(F)F + [H],427.7
methoxycarbonyl,CCCNC(=O)NCC(=O)OC,CCCNC(=O)[N]CC(=O)OC + [H],435.0
tert-butyl,CCCNC(=O)NCC(C)(C)C,CCCNC(=O)[N]CC(C)(C)C + [H],422.0
ethyl,CCCNC(=O)NCCC,CCC[N]C(=O)NCCC + [H],423.3
bromo,CCCNC(=O)NCBr,CCCNC(=O)[N]CBr + [H],432.8
acetyl,CCCNC(=O)NCC(C)=O,CCCNC(=O)[N]CC(C)=O + [H],430.2
cyano,CCCNC(=O)NCC#N,CCCNC(=O)[N]CC#N + [H],426.2
benzyl,CCCNC(=O)NCCc1ccccc1,CCCNC(=O)[N]CCc1ccccc1 + [H],430.3
mercapto,CCCNC(=O)NCS,CCCNC(=O)[N]CS + [H],424.5
cyclopropyl,CCCNC(=O)NCC1CC1,CCCNC(=O)[N]CC1CC1 + [H],423.5
phenyl,CCCNC(=O)NCc1ccccc1,CCCNC(=O)[N]Cc1ccccc1 + [H],425.6
nitro,CCCNC(=O)NC[N+](=O)[O-],CCCNC(=O)[N]C[N+](=O)[O-] + [H],446.0
chloro,CCCNC(=O)NCCl,CCCNC(=O)[N]CCl + [H],437.8
carbamoyl,CCCNC(=O)NCC(N)=O,CCCNC(=O)[N]CC(N)=O + [H],426.1
H,CCCNC(=O)NC,CCCNC(=O)[N]C + [H],421.4
acetamido,CCCNC(=O)NCNC(C)=O,CCCNC(=O)[N]CNC(C)=O + [H],442.6
hydroxy,CCCNC(=O)NCO,CCCNC(=O)[N]CO + [H],433.9
formyl,CCCNC(=O)NCC=O,CCCNC(=O)[N]CC=O + [H],433.5
dimethylamino,CCCNC(=O)NCN(C)C,CCCNC(=O)[N]CN(C)C + [H],435.4
carboxy,CCCNC(=O)NCC(=O)O,CCCNC(=O)[N]CC(=O)O + [H],427.0
fluoro,CCCNC(=O)NCF,CCCNC(=O)[N]CF + [H],435.8
aminomethyl,CCCNC(=O)NCCN,CCCNC(=O)[N]CCN + [H],425.6
vinyl,C=CCNC(=O)NCCC,C=CC[N]C(=O)NCCC + [H],425.2